# Geometry and vibrations (computed, isolated molecules, Å, at the energy minimum)

## C[C@@H](CP(C)C)OC(=O)CCC#N, C9H16NO2P

29
C[C@@H](CP(C)C)OC(=O)CCC#N
H -2.756 1.166 -1.409
C 0.152 -0.679 1.287
C 2.602 -1.740 0.436
C 0.951 -3.192 2.160
H -0.529 1.568 2.782
H 3.455 -2.387 0.635
H 2.984 -0.785 0.079
H 1.988 -2.185 -0.349
H 0.583 2.694 1.991
P 1.651 -1.504 1.990
H 1.289 0.926 0.412
C 0.381 0.796 1.000
H 1.749 -3.890 2.409
C -1.764 1.380 -3.326
H 0.225 -3.208 2.973
C -1.858 1.623 -1.824
H -0.132 -1.195 0.367
H -1.923 2.687 -1.599
C -2.922 1.936 -4.023
H -0.665 -0.783 2.006
H -0.858 1.831 -3.727
O 0.232 0.447 -1.654
N -3.849 2.381 -4.552
O -0.719 1.308 0.198
C 0.415 1.650 2.245
H 1.217 1.312 2.899
C -0.660 1.052 -1.111
H 0.465 -3.523 1.241
H -1.704 0.314 -3.534

Vibrational wavenumbers, cm⁻¹: 24, 31, 36, 52, 91, 93, 103, 155, 183, 185, 208, 224, 236, 266, 276, 285, 316, 365, 392, 448, 473, 535, 591, 686, 722, 729, 758, 790, 800, 831, 865, 892, 928, 931, 963, 966, 978, 1046, 1065, 1074, 1091, 1175, 1198, 1223, 1237, 1254, 1319, 1319, 1325, 1335, 1376, 1396, 1422, 1428, 1458, 1465, 1470, 1472, 1476, 1481, 1482, 1499, 1507, 1781, 2301, 3025, 3028, 3030, 3048, 3071, 3078, 3085, 3092, 3112, 3114, 3117, 3128, 3128, 3132, 3134, 3139
Zero-point energy: 6.543 eV
Entropy at 298.15 K (vibrations below 60 cm^-1 counted as 60): 543.6 J/(mol K)
Rotational constants (GHz): 1.488, 0.254, 0.236

## O=C(O[C@@H]1CN[C@@]2(OCc3cncnn3)N[C@H]2C1)c1ccoc1, C14H15N5O4

38
O=C(O[C@@H]1CN[C@@]2(OCc3cncnn3)N[C@H]2C1)c1ccoc1
N -1.009 -2.382 0.109
N 4.316 -2.736 -2.020
C -2.479 2.458 1.209
C -3.948 5.788 1.151
H -1.227 0.471 -1.819
H 0.283 -1.001 1.901
H 0.493 1.124 -0.094
O 1.321 -2.515 -0.275
C 5.637 -4.322 -1.051
H -3.607 4.576 2.931
N 4.933 -4.411 0.087
H -2.921 4.048 -1.304
O -3.719 5.593 -0.182
H 2.649 -0.943 -0.275
C 3.885 -3.612 0.145
C -0.767 -1.453 -1.032
O -2.371 2.002 2.320
H -4.388 6.732 1.413
H 3.268 -3.636 1.033
O -2.092 1.816 0.088
H -0.864 -3.337 -0.203
H -2.085 -0.012 1.055
C -1.520 0.511 0.286
C -3.552 4.713 1.867
C -0.062 0.631 0.709
C 3.574 -2.758 -0.923
C -3.169 4.368 -0.309
H 2.161 -1.508 -1.891
C -1.607 -0.204 -1.049
H 0.023 1.241 1.604
H -2.642 -0.445 -1.293
N 0.539 -0.670 0.981
C 0.249 -1.674 0.018
H -0.562 -1.917 -1.988
N 5.384 -3.536 -2.087
H 6.506 -4.956 -1.146
C 2.407 -1.824 -0.875
C -3.040 3.777 0.909

Vibrational wavenumbers, cm⁻¹: 7, 19, 20, 42, 51, 66, 79, 115, 116, 129, 194, 203, 215, 250, 272, 301, 342, 360, 377, 381, 425, 447, 459, 484, 515, 546, 582, 606, 618, 639, 650, 677, 733, 756, 777, 781, 797, 813, 846, 850, 862, 882, 884, 888, 927, 941, 973, 991, 996, 1003, 1029, 1033, 1043, 1051, 1060, 1065, 1086, 1103, 1118, 1133, 1150, 1154, 1157, 1179, 1189, 1207, 1208, 1236, 1254, 1260, 1289, 1304, 1312, 1328, 1330, 1352, 1371, 1386, 1400, 1423, 1429, 1443, 1447, 1477, 1491, 1492, 1507, 1519, 1548, 1567, 1616, 1617, 1783, 3027, 3033, 3042, 3078, 3090, 3111, 3130, 3159, 3195, 3210, 3274, 3295, 3300, 3512, 3543
Zero-point energy: 8.061 eV
Entropy at 298.15 K (vibrations below 60 cm^-1 counted as 60): 606.3 J/(mol K)
Rotational constants (GHz): 0.877, 0.080, 0.079

## CC(C)[C@@H]1N[C@@H](Br)C[C@]2(NN)O[C@@H](Cl)CCC[C@@H]12, C12H23BrClN3O

41
CC(C)[C@@H]1N[C@@H](Br)C[C@]2(NN)O[C@@H](Cl)CCC[C@@H]12
H 0.374 -0.620 -3.554
H 4.607 0.136 0.354
H 0.668 0.652 2.103
C 2.404 1.842 0.098
C 3.770 -0.238 -0.234
N 1.280 -0.263 -1.755
Br 0.663 -2.930 -2.747
H -1.201 1.853 2.969
H 1.541 2.291 0.589
O -2.528 -0.426 -0.042
H -1.407 0.305 -2.255
H -0.824 2.464 1.374
H -2.280 1.541 -0.625
N -1.387 -2.464 1.265
Cl -4.555 1.101 -0.435
N -1.037 -2.178 -0.085
C 2.456 0.332 0.300
H 2.439 0.122 1.371
H -0.975 -3.358 1.489
H 3.956 0.063 -1.266
H -2.394 -2.534 1.364
C -1.193 -0.798 -0.446
H -1.569 -2.745 -0.735
H -0.665 -0.484 2.171
C -1.224 1.596 1.909
C -1.098 -0.704 -1.968
H -1.793 -1.401 -2.432
C -2.686 1.407 1.506
H 2.202 -0.407 -2.139
H 3.780 -1.327 -0.187
C 0.303 -0.907 -2.512
C 1.252 -0.407 -0.295
C -0.118 0.122 0.165
H 3.300 2.308 0.510
H 1.333 -1.465 -0.020
H -0.220 1.083 -0.352
C -0.297 0.404 1.663
H 2.354 2.088 -0.963
C -2.843 0.927 0.078
H -3.173 0.667 2.143
H -3.217 2.351 1.624

Vibrational wavenumbers, cm⁻¹: 44, 58, 73, 88, 94, 105, 118, 164, 183, 210, 212, 220, 250, 259, 272, 297, 300, 313, 326, 337, 360, 389, 403, 422, 437, 470, 493, 518, 543, 576, 589, 601, 696, 748, 758, 792, 814, 856, 861, 889, 909, 918, 935, 938, 959, 974, 982, 1002, 1012, 1044, 1059, 1094, 1112, 1116, 1128, 1141, 1147, 1158, 1172, 1186, 1206, 1214, 1219, 1234, 1274, 1284, 1295, 1304, 1329, 1342, 1349, 1358, 1360, 1366, 1376, 1382, 1392, 1401, 1405, 1407, 1411, 1426, 1430, 1474, 1478, 1491, 1496, 1497, 1502, 1509, 1519, 1534, 1546, 1664, 3003, 3009, 3016, 3027, 3038, 3046, 3050, 3051, 3066, 3070, 3082, 3097, 3108, 3111, 3114, 3117, 3118, 3139, 3144, 3467, 3490, 3582, 3587
Zero-point energy: 9.741 eV
Entropy at 298.15 K (vibrations below 60 cm^-1 counted as 60): 585.0 J/(mol K)
Rotational constants (GHz): 0.386, 0.222, 0.169

## C=C(C)Cc1cccc(SC)c1, C11H14S

26
C=C(C)Cc1cccc(SC)c1
H -1.145 -1.827 -1.304
H 0.340 0.597 -1.022
H 1.794 1.700 -2.411
H -1.690 -2.225 0.320
C -1.254 -1.431 -0.292
H -1.651 0.675 1.535
H -3.328 1.088 -1.485
S 3.024 1.696 -0.335
H -3.021 -0.415 1.647
H 2.392 -2.122 2.550
C -2.658 0.240 -1.469
C 0.682 -1.850 1.278
H -2.386 -0.202 -2.418
H 3.623 -0.192 1.633
C 2.069 0.335 0.240
C 0.808 0.006 -0.247
C 1.973 2.407 -1.604
H 1.028 2.751 -1.189
C 1.948 -1.526 1.765
H 0.143 -2.695 1.685
C -2.189 -0.252 -0.319
C 2.641 -0.443 1.253
H 2.522 3.260 -1.994
C 0.109 -1.090 0.267
C -2.547 0.336 1.012
H -3.227 1.179 0.904

Vibrational wavenumbers, cm⁻¹: 20, 48, 59, 80, 162, 178, 189, 227, 257, 299, 354, 378, 401, 434, 440, 478, 532, 618, 686, 703, 740, 756, 786, 842, 886, 899, 911, 914, 940, 975, 989, 991, 996, 1014, 1046, 1068, 1110, 1126, 1186, 1204, 1229, 1293, 1311, 1344, 1347, 1362, 1415, 1450, 1457, 1477, 1478, 1490, 1493, 1502, 1512, 1627, 1637, 1705, 3029, 3031, 3045, 3077, 3091, 3129, 3134, 3139, 3148, 3175, 3182, 3198, 3200, 3228
Zero-point energy: 5.943 eV
Entropy at 298.15 K (vibrations below 60 cm^-1 counted as 60): 469.4 J/(mol K)
Rotational constants (GHz): 1.109, 0.564, 0.413

## O=C1NC(=O)[C@@H](c2ccc(Cl)cc2)[C@@H]1Cl, C10H7Cl2NO2

22
O=C1NC(=O)[C@@H](c2ccc(Cl)cc2)[C@@H]1Cl
O 2.704 0.227 0.857
C 0.686 0.797 -0.417
C -0.626 -1.074 -1.428
C -0.008 -0.529 -0.303
C -1.439 -2.904 -0.118
H 1.113 0.901 -1.418
H -0.905 -2.906 1.957
H -1.825 -2.681 -2.213
H 0.378 -0.805 1.796
C -1.345 -2.259 -1.343
C -0.114 -1.196 0.916
Cl -0.965 2.671 -1.612
C -0.827 -2.384 1.015
N 1.789 2.330 0.972
C 0.678 3.033 0.540
O 0.462 4.197 0.728
C -0.216 2.010 -0.158
H 2.508 2.750 1.540
H -1.022 1.751 0.528
Cl -2.329 -4.382 -0.001
C 1.853 1.014 0.543
H -0.551 -0.564 -2.379

Vibrational wavenumbers, cm⁻¹: 24, 33, 49, 117, 131, 143, 205, 231, 267, 331, 342, 386, 413, 472, 474, 515, 602, 617, 634, 642, 663, 710, 728, 741, 828, 840, 850, 891, 915, 962, 979, 981, 1037, 1090, 1122, 1127, 1182, 1202, 1205, 1216, 1254, 1297, 1306, 1329, 1344, 1367, 1378, 1442, 1535, 1621, 1649, 1816, 1857, 3053, 3090, 3185, 3187, 3214, 3215, 3616
Zero-point energy: 4.194 eV
Entropy at 298.15 K (vibrations below 60 cm^-1 counted as 60): 478.4 J/(mol K)
Rotational constants (GHz): 0.978, 0.246, 0.213

## O=C1NC(=O)[C@@H](c2ccc(Cl)cc2)[C@H]1Cl, C10H7Cl2NO2

22
O=C1NC(=O)[C@@H](c2ccc(Cl)cc2)[C@H]1Cl
Cl 3.187 0.629 3.787
H -1.212 0.049 -3.879
C 1.338 0.692 0.254
Cl -1.779 1.883 -0.148
C -0.638 -0.578 -0.685
H 1.047 -1.222 3.598
H 2.984 1.723 1.179
H -0.503 -1.728 1.738
N -1.244 -0.024 -2.875
O 0.961 -0.589 -2.552
C 2.214 0.975 1.293
C -0.142 -0.397 -2.118
H -0.906 -1.639 -0.626
C 1.120 -0.689 2.662
C -2.386 0.237 -2.141
C -1.968 0.194 -0.673
C 0.255 -0.965 1.611
H 1.438 1.226 -0.680
C 0.350 -0.279 0.403
O -3.476 0.472 -2.585
C 2.095 0.283 2.491
H -2.738 -0.251 -0.053

Vibrational wavenumbers, cm⁻¹: 33, 39, 54, 124, 137, 144, 199, 241, 245, 318, 350, 401, 414, 466, 510, 538, 591, 639, 646, 650, 690, 694, 729, 755, 773, 837, 838, 889, 907, 953, 963, 980, 1037, 1048, 1123, 1128, 1187, 1204, 1216, 1228, 1237, 1296, 1308, 1328, 1347, 1369, 1378, 1442, 1536, 1623, 1650, 1814, 1855, 3025, 3151, 3174, 3202, 3215, 3218, 3621
Zero-point energy: 4.197 eV
Entropy at 298.15 K (vibrations below 60 cm^-1 counted as 60): 476.5 J/(mol K)
Rotational constants (GHz): 1.161, 0.247, 0.228